Calculated proton affinities of NC(=O)c1nccc(Cc2ccccc2)n1 (isolated molecules, 298.15 K, from a machine-learned potential, ±3 kJ/mol):

ion formed	atom	proton affinity (kJ/mol)
NC(=O)c1nccc(Cc2ccccc2)[nH+]1	N	958
NC(=O)c1nc(Cc2ccccc2)cc[nH+]1	N	949
NC(=[OH+])c1nccc(Cc2ccccc2)n1	O	934